A relaxed molecule: computed positions (Å); atoms in no particular order

Positions:
H1 0.424 -1.297 0.307
O2 0.583 -1.284 -2.290
O3 0.880 2.517 -0.593
C4 -1.074 -1.074 1.792
C5 0.409 0.760 0.953
C6 -2.345 -0.364 2.146
C7 -0.615 -2.123 2.474
O8 -1.196 -0.303 -0.480
H9 1.165 0.558 1.718
C10 -0.312 -0.545 0.603
H11 -0.295 1.495 1.338
H12 0.288 0.863 -4.227
H13 -0.805 -0.754 -1.246
H14 -1.136 -2.502 3.342
C15 0.606 1.175 -3.235
H16 -0.252 1.360 -2.593
H17 -2.164 0.684 2.388
H18 0.291 -2.634 2.174
H19 -3.028 -0.382 1.298
H20 2.485 -0.302 -0.443
C21 1.087 1.377 -0.241
H22 -2.824 -0.835 3.001
H23 2.932 1.199 -1.293
S24 1.556 -0.196 -2.587
H25 1.237 2.059 -3.292
C26 2.104 0.546 -1.012

Bonds of each atom but hydrogen, with their lengths:
O2: S24 1.490
O3: C21 1.211
C4: C6 1.498, C7 1.333, C10 1.508
C5: H9 1.094, C10 1.531, H11 1.088, C21 1.505
C6: C4 1.498, H17 1.091, H19 1.089, H22 1.087
C7: C4 1.333, H14 1.081, H18 1.083
O8: C10 1.419, H13 0.971
C10: H1 1.093, C4 1.508, C5 1.531, O8 1.419
C15: H12 1.087, H16 1.087, S24 1.789, H25 1.088
C21: O3 1.211, C5 1.505, C26 1.523
S24: O2 1.490, C15 1.789, C26 1.825
C26: H20 1.090, C21 1.523, H23 1.091, S24 1.825

Double bonds: O2=S24, O3=C21, C4=C7

SMILES: C=C(C)[C@@H](O)CC(=O)C[S@](C)=O

Atoms in the order of the SMILES: C7, C4, C6, C10, O8, C5, C21, O3, C26, S24, C15, O2